Conformers, calculated (gas phase, atoms numbered as in the SMILES, hydrogens last, from a machine-learned potential, ±0.1 kcal/mol)

**NC/C=C\C=C\CCO**

conformer: shape, energy above the lowest (kcal/mol)
1: H10-N1-C2-C3 177°; N1-C2-C3-C4 125°; C3-C4-C5-C6 179°; C5-C6-C7-C8 105°; C6-C7-C8-O9 -63°, 0.00
2: H10-N1-C2-C3 176°; N1-C2-C3-C4 128°; C3-C4-C5-C6 178°; C5-C6-C7-C8 -108°; C6-C7-C8-O9 63°, 0.01
3: H10-N1-C2-C3 177°; N1-C2-C3-C4 123°; C3-C4-C5-C6 180°; C5-C6-C7-C8 -116°; C6-C7-C8-O9 -177°, 1.49
4: H10-N1-C2-C3 -53°; N1-C2-C3-C4 111°; C3-C4-C5-C6 -180°; C5-C6-C7-C8 115°; C6-C7-C8-O9 174°, 1.53
5: H10-N1-C2-C3 -62°; N1-C2-C3-C4 -112°; C3-C4-C5-C6 -179°; C5-C6-C7-C8 126°; C6-C7-C8-O9 62°, 1.65

**C=C(C)NC(N)=O**

1: C1-C2-N4-C5 -25°; C2-N4-C5-N6 -6°; N4-C5-N6-H14 -165°, 0.00
2: C1-C2-N4-C5 -4°; C2-N4-C5-N6 -178°; N4-C5-N6-H14 -169°, 0.52
3: C1-C2-N4-C5 155°; C2-N4-C5-N6 -177°; N4-C5-N6-H14 -169°, 0.75
4: C1-C2-N4-C5 179°; C2-N4-C5-N6 -11°; N4-C5-N6-H14 -168°, 2.93

**CC(=O)OCNc1cccc(O)c1**

1: C1-C2-O4-C5 -178°; C2-O4-C5-N6 70°; O4-C5-N6-C7 64°; C5-N6-C7-C8 12°; C10-C11-O12-H23 0°, 0.00
2: C1-C2-O4-C5 -179°; C2-O4-C5-N6 69°; O4-C5-N6-C7 64°; C5-N6-C7-C8 13°; C10-C11-O12-H23 180°, 0.21
3: C1-C2-O4-C5 -175°; C2-O4-C5-N6 120°; O4-C5-N6-C7 -67°; C5-N6-C7-C8 162°; C10-C11-O12-H23 -179°, 1.05
4: C1-C2-O4-C5 -180°; C2-O4-C5-N6 -177°; O4-C5-N6-C7 67°; C5-N6-C7-C8 -165°; C10-C11-O12-H23 -1°, 2.20
5: C1-C2-O4-C5 179°; C2-O4-C5-N6 -171°; O4-C5-N6-C7 67°; C5-N6-C7-C8 14°; C10-C11-O12-H23 -179°, 2.65